Calculated geometry (isolated molecules, Å, at the energy minimum):

NN[C@H]1CC[C@H](C(F)(F)F)CC[C@@H]1S(=O)(=O)c1nccnn1, C11H16F3N5O2S

Rotational constants (GHz): 0.635, 0.138, 0.128

38
NN[C@H]1CC[C@H](C(F)(F)F)CC[C@@H]1S(=O)(=O)c1nccnn1
N -1.7901 1.6862 1.2484
N -1.6186 1.0401 -0.0141
C -0.2188 0.6598 -0.2126
C 0.7694 1.8264 -0.0809
C 2.0108 1.6866 -0.9600
C 3.0330 0.6587 -0.4786
C 4.1873 0.6039 -1.4558
F 3.8101 0.1445 -2.6564
F 4.7313 1.8142 -1.6529
F 5.1719 -0.1937 -1.0215
C 2.4691 -0.7449 -0.2507
C 1.5599 -0.8143 0.9795
C 0.0806 -0.4962 0.7429
S -0.7142 -1.9980 0.1554
O -0.3860 -3.0698 1.0484
O -0.4870 -2.1336 -1.2514
C -2.4766 -1.6862 0.3902
N -3.2700 -1.9647 -0.6383
C -4.5509 -1.7335 -0.3975
C -4.9610 -1.2169 0.8301
N -4.0998 -0.9872 1.8171
N -2.8154 -1.2535 1.5970
H -2.6930 1.4246 1.6189
H -1.7551 2.6939 1.1594
H -1.9121 1.6420 -0.7739
H -0.1659 0.2856 -1.2383
H 1.0418 1.9916 0.9633
H 0.2436 2.7278 -0.4072
H 1.6949 1.4215 -1.9725
H 2.5033 2.6564 -1.0279
H 3.4752 1.0083 0.4592
H 1.9427 -1.0913 -1.1417
H 3.3029 -1.4285 -0.0960
H 1.6178 -1.8065 1.4252
H 1.9248 -0.1218 1.7403
H -0.4029 -0.2925 1.6999
H -5.2579 -1.9521 -1.1867
H -5.9953 -0.9870 1.0398

NN[C@H]1CC[C@@H](C(F)(F)F)CC[C@@H]1S(=O)(=O)c1nccnn1, C11H16F3N5O2S

Rotational constants (GHz): 0.364, 0.170, 0.132

38
NN[C@H]1CC[C@@H](C(F)(F)F)CC[C@@H]1S(=O)(=O)c1nccnn1
N -1.2498 -1.1222 3.6062
N -0.7907 -0.3079 2.5223
C -0.3453 -1.1648 1.4216
C -1.5583 -1.8132 0.7634
C -2.4385 -0.8580 -0.0421
C -2.0445 -0.7898 -1.5181
C -3.1243 -0.0923 -2.3157
F -3.3131 1.1719 -1.9095
F -2.8264 -0.0405 -3.6227
F -4.3045 -0.7164 -2.2145
C -0.7025 -0.1126 -1.7914
C 0.4771 -0.6872 -1.0099
C 0.4679 -0.2778 0.4629
S 2.1501 -0.2512 1.0652
O 2.1559 0.1941 2.4314
O 2.8071 -1.4641 0.7012
C 2.8756 1.1034 0.1155
N 2.1253 2.2037 0.0115
C 2.7167 3.1966 -0.6300
C 4.0175 3.0470 -1.1159
N 4.6947 1.9155 -0.9739
N 4.0987 0.9002 -0.3423
H -1.9098 -0.5730 4.1374
H -0.4779 -1.3606 4.2208
H 0.0030 0.2435 2.8282
H 0.3001 -1.9744 1.7912
H -1.2362 -2.6496 0.1397
H -2.1327 -2.2407 1.5835
H -3.4723 -1.1957 0.0189
H -2.4082 0.1370 0.4065
H -2.0133 -1.8087 -1.9150
H -0.4839 -0.1922 -2.8559
H -0.7864 0.9534 -1.5637
H 0.5280 -1.7731 -1.0945
H 1.3908 -0.3141 -1.4783
H 0.1196 0.7531 0.5601
H 2.1619 4.1160 -0.7594
H 4.5288 3.8447 -1.6346

NN[C@H]1CC[C@H](C(N)=O)c2ncc(NO)cc2N1, C10H16N6O2

Rotational constants (GHz): 0.621, 0.332, 0.252

34
NN[C@H]1CC[C@H](C(N)=O)c2ncc(NO)cc2N1
N -0.0392 -1.6247 2.6282
N 0.3615 -0.2583 2.4844
C -0.7176 0.5159 1.9050
C -0.3069 1.9748 1.7802
C 0.8573 2.2695 0.8424
C 0.6133 1.9429 -0.6384
C -0.5393 2.8073 -1.1585
N -1.7584 2.2205 -1.2783
O -0.3393 3.9735 -1.4439
C 0.5404 0.4690 -0.9574
N 1.3966 0.0645 -1.9053
C 1.4057 -1.2037 -2.2957
C 0.5465 -2.1640 -1.7652
N 0.5495 -3.4682 -2.2978
O 0.1788 -4.4270 -1.3116
C -0.3256 -1.7709 -0.7642
C -0.3334 -0.4420 -0.3422
N -1.2613 -0.0376 0.6431
H 0.4077 -1.9829 3.4600
H 0.2836 -2.1791 1.8422
H 1.1883 -0.1907 1.9019
H -1.5489 0.4517 2.6058
H -1.1823 2.5416 1.4602
H -0.0472 2.3195 2.7811
H 1.0801 3.3350 0.9019
H 1.7599 1.7469 1.1675
H 1.4765 2.3044 -1.1937
H -1.9563 1.3833 -0.7495
H -2.5189 2.8389 -1.5008
H 2.1188 -1.4686 -3.0681
H 1.4843 -3.7249 -2.5893
H -0.5507 -4.8914 -1.7285
H -0.9873 -2.4931 -0.3059
H -1.8363 -0.8321 0.8903

NN[C@H]1CC[C@@H](C(N)=O)c2ncc(NO)cc2N1, C10H16N6O2

Rotational constants (GHz): 0.556, 0.313, 0.225

34
NN[C@H]1CC[C@@H](C(N)=O)c2ncc(NO)cc2N1
N -0.7825 -3.5331 1.3933
N -0.5825 -3.3186 -0.0043
C 0.1283 -2.0712 -0.2249
C 0.5152 -1.9842 -1.6846
C 1.4025 -0.7915 -2.0070
C 0.7832 0.5870 -1.7823
C -0.4420 0.7948 -2.6804
N -1.2406 1.8351 -2.3315
O -0.6551 0.1065 -3.6605
C 0.5257 0.9950 -0.3520
N 0.9823 2.2043 -0.0159
C 0.7175 2.7133 1.1904
C -0.0356 2.0239 2.1326
N -0.2574 2.5099 3.4389
O -0.1938 3.9301 3.4839
C -0.5124 0.7624 1.7977
C -0.2406 0.2252 0.5446
N -0.7879 -1.0059 0.1759
H -1.5653 -4.1613 1.4995
H 0.0303 -3.9606 1.8255
H -0.0449 -4.0707 -0.4183
H 1.0396 -2.0219 0.4002
H 1.0623 -2.8949 -1.9472
H -0.3933 -1.9541 -2.2836
H 1.6813 -0.8530 -3.0579
H 2.3234 -0.8455 -1.4209
H 1.5044 1.3264 -2.1408
H -0.9589 2.4785 -1.6148
H -1.9638 2.0986 -2.9748
H 1.0974 3.7007 1.4014
H -1.1922 2.2725 3.7460
H 0.4979 4.0932 4.1292
H -1.0907 0.1867 2.5118
H -1.3515 -1.3776 0.9307